**Proton affinities of CSc1cc2ccc(C(C)(C)C)cc2o1 (calculated, isolated molecules, 298.15 K, machine-learned potential, ±3 kJ/mol)**

| ion formed | atom | proton affinity (kJ/mol) |
| --- | --- | --- |
| C[SH+]c1cc2ccc(C(C)(C)C)cc2o1 | S | 833 |